Calculated electron affinities of radicals (isolated molecules, 298.15 K, ±2 kJ/mol)

radical: anion | electron affinity (kJ/mol)
COC(=O)[CH]OC(=O)C(N)CO: COC(=O)[CH-]OC(=O)C(N)CO | 204.5
COC(=O)COC(=O)[C](N)CO: COC(=O)COC(=O)[C-](N)CO | 144.7
COC(=O)COC(=O)C([NH])CO: COC(=O)COC(=O)C([NH-])CO | 169.4
COC(=O)COC(=O)C(N)C[O]: COC(=O)COC(=O)C(N)C[O-] | 235.9